# Computed electron affinities of radicals (isolated molecules, 298.15 K, from a machine-learned potential, ±0.4 kcal/mol)

radical: anion, electron affinity (kcal/mol)
[CH2]S(=O)C(C)=S: [CH2-]S(=O)C(C)=S, 51.8